## Reaction thermochemistry, computed (isolated molecules, 298.15 K, ±4 kJ/mol)

reaction: type | heat of reaction (kJ/mol) | ΔG (kJ/mol)
Nc1ccc2c(C=O)c[nH]c2c1 + O[N+](=O)[O-] -> Nc1ccc2c(C=O)c[nH]c2c1[N+](=O)[O-] + O: nitration of the aromatic ring with nitric acid | -152.8 | -145.4